## Effects of one substituent, computed (gas phase, 298.15 K, machine-learned potential, ±2 kJ/mol)

### Bond dissociation enthalpy

substituent,molecule,product,bond dissociation enthalpy (kJ/mol)
4-cyanophenyl,N#Cc1ccc(COC(=S)CB(O)O)cc1,N#Cc1ccc([CH]OC(=S)CB(O)O)cc1 + [H],357.1
formyl,O=CCOC(=S)CB(O)O,O=C[CH]OC(=S)CB(O)O + [H],384.2
cyclobutyl,OB(O)CC(=S)OCC1CCC1,OB(O)CC(=S)O[CH]C1CCC1 + [H],407.6
chloro,OB(O)CC(=S)OCCl,OB(O)CC(=S)O[CH]Cl + [H],410.8
H,COC(=S)CB(O)O,[CH2]OC(=S)CB(O)O + [H],417.6

substituent,molecule,product,bond dissociation enthalpy (kJ/mol)
methyl,Cc1ccc(C(N)=O)o1,Cc1[c]cc(C(N)=O)o1 + [H],502.4
H,NC(=O)c1ccco1,NC(=O)c1c[c]co1 + [H],503.0
formyl,NC(=O)c1ccc(C=O)o1,NC(=O)c1c[c]c(C=O)o1 + [H],503.8
dimethylamino,CN(C)c1ccc(C(N)=O)o1,CN(C)c1[c]cc(C(N)=O)o1 + [H],504.1
methylsulfonyl,CS(=O)(=O)c1ccc(C(N)=O)o1,CS(=O)(=O)c1[c]cc(C(N)=O)o1 + [H],509.7

### Condensation of the acid with methylamine with CN

substituent,molecule,product,reaction enthalpy (kJ/mol)
hydroxymethyl,O=C(O)C(CCO)C(F)(F)F,CNC(=O)C(CCO)C(F)(F)F + O,-42.3
chloromethyl,O=C(O)C(CCCl)C(F)(F)F,CNC(=O)C(CCCl)C(F)(F)F + O,-39.5
methoxymethyl,COCCC(C(=O)O)C(F)(F)F,CNC(=O)C(CCOC)C(F)(F)F + O,-37.2
4-aminophenyl,Nc1ccc(CC(C(=O)O)C(F)(F)F)cc1,CNC(=O)C(Cc1ccc(N)cc1)C(F)(F)F + O,-36.1
H,CC(C(=O)O)C(F)(F)F,CNC(=O)C(C)C(F)(F)F + O,-35.5